## Bond strengths of CCC(Cl)=C=O, calculated (gas phase, 298.15 K, from a machine-learned potential, ±1.8 kJ/mol)

| bond | radicals formed | bond dissociation enthalpy (kJ/mol) |
| --- | --- | --- |
| C-C | [CH3] + [CH2]C(Cl)=C=O | 330.5 |
| C-C | [CH2]C + O=C=[C]Cl | 380.4 |
| C-Cl | CC[C]=C=O + [Cl] | 327.4 |
| C-H | [CH2]CC(Cl)=C=O + [H] | 428.0 |
| C-H | C[CH]C(Cl)=C=O + [H] | 371.6 |